Reaction enthalpies from bond strengths, computed (gas phase, 298.15 K, bond dissociation enthalpies in kcal/mol, ±0.4 kcal/mol)

CC(S)CCF + F (hydrogen fluoride) -> CC(F)S + CCF: ΔH 9.7 kcal/mol
  broken: C-C in CC(S)CCF 84.6, F-H in F (hydrogen fluoride) 136.3
  formed: C-F in CC(F)S 108.3, C-H in CCF 102.9